Acidities of O=Cc1cccc(C(=O)CC2CC2)c1, computed (isolated molecules, 298.15 K, ±0.6 kcal/mol)

| ion formed | atom | deprotonation enthalpy (kcal/mol) |
| --- | --- | --- |
| O=Cc1cccc(C(=O)[CH-]C2CC2)c1 | C | 351.4 |